**Tautomeric equilibria (computed, gas phase, 298.15 K, machine-learned potential, ±0.4 kcal/mol)**

tautomer A	tautomer B	ΔH (A to B) (kcal/mol)	ΔG (A to B) (kcal/mol)
CCNC(=O)CSC	CCN=C(O)CSC	14.1	14.4
CCNC(=O)CSC	CCNC(O)=CSC	22.6	22.6
CCNC(=O)C[N+](=O)[O-]	CCN=C(O)C[N+](=O)[O-]	14.0	14.3
CCNC(=O)C[N+](=O)[O-]	CCNC(O)=C[N+](=O)[O-]	8.6	9.6
CCNC(=O)C[N+](=O)[O-]	CCNC(=O)C=[N+]([O-])O	6.5	7.1
CCNC(=O)C[N+](=O)[O-]	CCNC(O)=C=[N+]([O-])O	45.0	45.9
CN(C)CC(=O)NCC(C)(C)C	CN(C)CC(O)=NCC(C)(C)C	13.8	13.9
CN(C)CC(=O)NCC(C)(C)C	CN(C)C=C(O)NCC(C)(C)C	23.6	23.4